## Computed bond strengths (gas phase, 298.15 K, some bonds left out, ±0.5 kcal/mol)

### O=[N+]([O-])CBc1ccc([N+](=O)[O-])cc1

{"bond": "C-N", "radicals_formed": "O=[N+][O-] + [CH2]Bc1ccc([N+](=O)[O-])cc1", "bond_dissociation_enthalpy_kcal_per_mol": 52.6}
{"bond": "C-H", "radicals_formed": "O=[N+]([O-])[CH]Bc1ccc([N+](=O)[O-])cc1 + [H] (hydrogen atom)", "bond_dissociation_enthalpy_kcal_per_mol": 93.9}
{"bond": "C-B", "radicals_formed": "[CH2][N+](=O)[O-] + [BH]c1ccc([N+](=O)[O-])cc1", "bond_dissociation_enthalpy_kcal_per_mol": 104.3}
{"bond": "B-H", "radicals_formed": "O=[N+]([O-])C[B]c1ccc([N+](=O)[O-])cc1 + [H] (hydrogen atom)", "bond_dissociation_enthalpy_kcal_per_mol": 105.0}
{"bond": "C-H", "radicals_formed": "O=[N+]([O-])CBc1[c]cc([N+](=O)[O-])cc1 + [H] (hydrogen atom)", "bond_dissociation_enthalpy_kcal_per_mol": 112.3}
{"bond": "C-H", "radicals_formed": "O=[N+]([O-])CBc1c[c]c([N+](=O)[O-])cc1 + [H] (hydrogen atom)", "bond_dissociation_enthalpy_kcal_per_mol": 115.7}
{"bond": "C-B", "radicals_formed": "[BH]C[N+](=O)[O-] + O=[N+]([O-])c1cc[c]cc1", "bond_dissociation_enthalpy_kcal_per_mol": 119.4}

### O=[N+]([O-])CBc1ccncc1

{"bond": "C-N", "radicals_formed": "O=[N+][O-] + [CH2]Bc1ccncc1", "bond_dissociation_enthalpy_kcal_per_mol": 52.9}
{"bond": "C-H", "radicals_formed": "O=[N+]([O-])[CH]Bc1ccncc1 + [H] (hydrogen atom)", "bond_dissociation_enthalpy_kcal_per_mol": 93.9}
{"bond": "C-B", "radicals_formed": "[CH2][N+](=O)[O-] + [BH]c1ccncc1", "bond_dissociation_enthalpy_kcal_per_mol": 104.5}
{"bond": "B-H", "radicals_formed": "O=[N+]([O-])C[B]c1ccncc1 + [H] (hydrogen atom)", "bond_dissociation_enthalpy_kcal_per_mol": 105.1}
{"bond": "C-H", "radicals_formed": "O=[N+]([O-])CBc1c[c]ncc1 + [H] (hydrogen atom)", "bond_dissociation_enthalpy_kcal_per_mol": 107.6}
{"bond": "C-H", "radicals_formed": "O=[N+]([O-])CBc1[c]cncc1 + [H] (hydrogen atom)", "bond_dissociation_enthalpy_kcal_per_mol": 111.9}
{"bond": "C-B", "radicals_formed": "[BH]C[N+](=O)[O-] + [c]1ccncc1", "bond_dissociation_enthalpy_kcal_per_mol": 117.6}

### O=[N+]([O-])c1ccc(BCCl)cc1

{"bond": "C-Cl", "radicals_formed": "[CH2]Bc1ccc([N+](=O)[O-])cc1 + [Cl] (chlorine atom)", "bond_dissociation_enthalpy_kcal_per_mol": 74.6}
{"bond": "C-H", "radicals_formed": "O=[N+]([O-])c1ccc(B[CH]Cl)cc1 + [H] (hydrogen atom)", "bond_dissociation_enthalpy_kcal_per_mol": 86.2}
{"bond": "C-B", "radicals_formed": "[BH]c1ccc([N+](=O)[O-])cc1 + [CH2]Cl", "bond_dissociation_enthalpy_kcal_per_mol": 101.3}
{"bond": "B-H", "radicals_formed": "O=[N+]([O-])c1ccc([B]CCl)cc1 + [H] (hydrogen atom)", "bond_dissociation_enthalpy_kcal_per_mol": 106.4}
{"bond": "C-H", "radicals_formed": "O=[N+]([O-])c1c[c]c(BCCl)cc1 + [H] (hydrogen atom)", "bond_dissociation_enthalpy_kcal_per_mol": 113.1}
{"bond": "C-H", "radicals_formed": "O=[N+]([O-])c1[c]cc(BCCl)cc1 + [H] (hydrogen atom)", "bond_dissociation_enthalpy_kcal_per_mol": 115.4}
{"bond": "C-B", "radicals_formed": "O=[N+]([O-])c1cc[c]cc1 + [BH]CCl", "bond_dissociation_enthalpy_kcal_per_mol": 118.2}

### OB(O)BCOc1ccccc1

{"bond": "C-O", "radicals_formed": "[CH2]BB(O)O + [O]c1ccccc1 (phenoxy radical)", "bond_dissociation_enthalpy_kcal_per_mol": 57.3}
{"bond": "C-H", "radicals_formed": "OB(O)B[CH]Oc1ccccc1 + [H] (hydrogen atom)", "bond_dissociation_enthalpy_kcal_per_mol": 78.7}
{"bond": "C-B", "radicals_formed": "[BH]B(O)O + [CH2]Oc1ccccc1", "bond_dissociation_enthalpy_kcal_per_mol": 94.6}
{"bond": "B-H", "radicals_formed": "OB(O)[B]COc1ccccc1 + [H] (hydrogen atom)", "bond_dissociation_enthalpy_kcal_per_mol": 98.1}
{"bond": "B-B", "radicals_formed": "O[B]O + [BH]COc1ccccc1", "bond_dissociation_enthalpy_kcal_per_mol": 100.6}
{"bond": "C-H", "radicals_formed": "OB(O)BCOc1c[c]ccc1 + [H] (hydrogen atom)", "bond_dissociation_enthalpy_kcal_per_mol": 110.6}
{"bond": "C-H", "radicals_formed": "OB(O)BCOc1cc[c]cc1 + [H] (hydrogen atom)", "bond_dissociation_enthalpy_kcal_per_mol": 113.3}
{"bond": "C-H", "radicals_formed": "OB(O)BCOc1[c]cccc1 + [H] (hydrogen atom)", "bond_dissociation_enthalpy_kcal_per_mol": 113.4}
{"bond": "B-O", "radicals_formed": "[OH] (hydroxyl radical) + O[B]BCOc1ccccc1", "bond_dissociation_enthalpy_kcal_per_mol": 130.2}

### OB(O)CBc1ccc(Cl)cc1

{"bond": "C-H", "radicals_formed": "OB(O)[CH]Bc1ccc(Cl)cc1 + [H] (hydrogen atom)", "bond_dissociation_enthalpy_kcal_per_mol": 93.9}
{"bond": "C-Cl", "radicals_formed": "OB(O)CBc1cc[c]cc1 + [Cl] (chlorine atom)", "bond_dissociation_enthalpy_kcal_per_mol": 96.9}
{"bond": "C-B", "radicals_formed": "O[B]O + [CH2]Bc1ccc(Cl)cc1", "bond_dissociation_enthalpy_kcal_per_mol": 99.7}
{"bond": "C-B", "radicals_formed": "[CH2]B(O)O + [BH]c1ccc(Cl)cc1", "bond_dissociation_enthalpy_kcal_per_mol": 103.6}
{"bond": "B-H", "radicals_formed": "OB(O)C[B]c1ccc(Cl)cc1 + [H] (hydrogen atom)", "bond_dissociation_enthalpy_kcal_per_mol": 104.6}
{"bond": "C-H", "radicals_formed": "OB(O)CBc1[c]cc(Cl)cc1 + [H] (hydrogen atom)", "bond_dissociation_enthalpy_kcal_per_mol": 111.1}
{"bond": "O-H", "radicals_formed": "[O]B(O)CBc1ccc(Cl)cc1 + [H] (hydrogen atom)", "bond_dissociation_enthalpy_kcal_per_mol": 114.1}
{"bond": "C-H", "radicals_formed": "OB(O)CBc1c[c]c(Cl)cc1 + [H] (hydrogen atom)", "bond_dissociation_enthalpy_kcal_per_mol": 114.2}
{"bond": "C-B", "radicals_formed": "[BH]CB(O)O + Clc1cc[c]cc1", "bond_dissociation_enthalpy_kcal_per_mol": 120.1}
{"bond": "B-O", "radicals_formed": "[OH] (hydroxyl radical) + O[B]CBc1ccc(Cl)cc1", "bond_dissociation_enthalpy_kcal_per_mol": 148.6}

### OB(O)CBc1ccncc1

{"bond": "C-H", "radicals_formed": "OB(O)[CH]Bc1ccncc1 + [H] (hydrogen atom)", "bond_dissociation_enthalpy_kcal_per_mol": 94.1}
{"bond": "C-B", "radicals_formed": "O[B]O + [CH2]Bc1ccncc1", "bond_dissociation_enthalpy_kcal_per_mol": 99.6}
{"bond": "B-H", "radicals_formed": "OB(O)C[B]c1ccncc1 + [H] (hydrogen atom)", "bond_dissociation_enthalpy_kcal_per_mol": 103.3}
{"bond": "C-B", "radicals_formed": "[CH2]B(O)O + [BH]c1ccncc1", "bond_dissociation_enthalpy_kcal_per_mol": 104.2}
{"bond": "C-H", "radicals_formed": "OB(O)CBc1c[c]ncc1 + [H] (hydrogen atom)", "bond_dissociation_enthalpy_kcal_per_mol": 107.0}
{"bond": "C-H", "radicals_formed": "OB(O)CBc1[c]cncc1 + [H] (hydrogen atom)", "bond_dissociation_enthalpy_kcal_per_mol": 111.1}
{"bond": "O-H", "radicals_formed": "[O]B(O)CBc1ccncc1 + [H] (hydrogen atom)", "bond_dissociation_enthalpy_kcal_per_mol": 114.2}
{"bond": "C-B", "radicals_formed": "[BH]CB(O)O + [c]1ccncc1", "bond_dissociation_enthalpy_kcal_per_mol": 117.0}
{"bond": "B-O", "radicals_formed": "[OH] (hydroxyl radical) + O[B]CBc1ccncc1", "bond_dissociation_enthalpy_kcal_per_mol": 148.6}

### OBCC1CO1

{"bond": "C-C", "radicals_formed": "[CH2]BO + [CH]1CO1", "bond_dissociation_enthalpy_kcal_per_mol": 90.1}
{"bond": "C-H", "radicals_formed": "OB[CH]C1CO1 + [H] (hydrogen atom)", "bond_dissociation_enthalpy_kcal_per_mol": 91.2}
{"bond": "C-B", "radicals_formed": "[BH]O + [CH2]C1CO1", "bond_dissociation_enthalpy_kcal_per_mol": 100.2}
{"bond": "C-H", "radicals_formed": "OBC[C]1CO1 + [H] (hydrogen atom)", "bond_dissociation_enthalpy_kcal_per_mol": 102.5}
{"bond": "C-H", "radicals_formed": "OBCC1[CH]O1 + [H] (hydrogen atom)", "bond_dissociation_enthalpy_kcal_per_mol": 102.5}
{"bond": "O-H", "radicals_formed": "[O]BCC1CO1 + [H] (hydrogen atom)", "bond_dissociation_enthalpy_kcal_per_mol": 102.9}
{"bond": "B-H", "radicals_formed": "O[B]CC1CO1 + [H] (hydrogen atom)", "bond_dissociation_enthalpy_kcal_per_mol": 104.5}
{"bond": "B-O", "radicals_formed": "[OH] (hydroxyl radical) + [BH]CC1CO1", "bond_dissociation_enthalpy_kcal_per_mol": 151.6}